Reaction enthalpies from bond strengths (calculated, gas phase, 298.15 K, bond dissociation enthalpies in kJ/mol, from a machine-learned potential, ±2 kJ/mol):

C=CC(CC#N)CC(C=C)c1ccc(C)cc1 + [H][H] → C#N + C=CC(C)CC(C=C)c1ccc(C)cc1
Broken: C-C in C=CC(CC#N)CC(C=C)c1ccc(C)cc1 510.3, H-H in [H][H] 435.4
Formed: C-H in C#N 528.3, C-H in C=CC(C)CC(C=C)c1ccc(C)cc1 426.2
ΔH = 945.7 - 954.5 = -8.8 kJ/mol

CC(=O)CC(S)N=O + C → CN=O + CC(=O)CCS
Broken: N-C in CC(=O)CC(S)N=O 145.7, C-H in C 438.0
Formed: N-C in CN=O 165.8, C-H in CC(=O)CCS 399.3
ΔH = 583.7 - 565.1 = 18.6 kJ/mol

O=CCC#CCF + OO → O=CCO + OC#CCF
Broken: C-C in O=CCC#CCF 489.9, O-O in OO 209.5
Formed: C-O in O=CCO 369.5, C-O in OC#CCF 514.8
ΔH = 699.4 - 884.3 = -184.9 kJ/mol